Calculated geometry and vibrations (gas phase, Å, at the energy minimum)

C#CC/C=C\C#N, C6H5N

Frequencies (harmonic, cm-1): 42, 128, 160, 283, 319, 375, 455, 563, 652, 660, 668, 748, 908, 932, 980, 997, 1075, 1219, 1269, 1330, 1422, 1474, 1680, 2182, 2276, 3040, 3095, 3187, 3213, 3464
Zero-point energy: 232.1 kJ/mol
Entropy at 298.15 K (vibrations below 60 cm^-1 counted as 60): 353.1 J/(mol K)
Rotational constants (GHz): 6.803, 1.336, 1.206

12
C#CC/C=C\C#N C6H5N
C -1.466 -1.356 1.339
H -0.467 1.786 -0.133
C 1.338 0.623 -2.497
H 1.969 0.573 -3.349
C -0.159 -0.835 1.599
N -2.524 -1.781 1.134
C 0.612 0.680 -1.538
C -0.252 0.739 -0.359
C 0.401 0.108 0.834
H 0.359 -1.241 2.455
H -1.205 0.253 -0.571
H 1.395 0.452 1.085

C#CC/C=C/C(F)F, C6H6F2

Frequencies (harmonic, cm-1): 50, 99, 103, 205, 236, 320, 346, 442, 470, 601, 652, 658, 666, 796, 892, 964, 999, 1042, 1086, 1109, 1177, 1244, 1268, 1333, 1364, 1374, 1431, 1470, 1738, 2183, 3039, 3070, 3099, 3154, 3191, 3463
Zero-point energy: 271.2 kJ/mol
Entropy at 298.15 K (vibrations below 60 cm^-1 counted as 60): 380.7 J/(mol K)
Rotational constants (GHz): 4.070, 0.910, 0.862

14
C#CC/C=C/C(F)F C6H6F2
F 0.791 0.259 3.013
C 0.637 -0.386 -1.948
C 1.667 -0.006 -2.444
C -0.607 -0.836 -1.332
H -1.452 -0.475 -1.923
H 1.009 0.683 0.362
F -0.197 2.076 2.326
C 0.077 0.337 0.789
C -0.196 0.720 2.196
H -0.657 -1.926 -1.374
H 2.571 0.323 -2.892
H -1.709 -0.720 0.563
H -1.147 0.346 2.571
C -0.787 -0.395 0.093

C#CC/C=C\C(F)F, C6H6F2

Frequencies (harmonic, cm-1): 27, 36, 136, 204, 261, 321, 407, 463, 500, 568, 638, 651, 663, 768, 929, 951, 996, 1011, 1087, 1122, 1151, 1239, 1276, 1322, 1372, 1382, 1466, 1480, 1731, 2180, 3047, 3106, 3129, 3169, 3192, 3463
Zero-point energy: 271.8 kJ/mol
Entropy at 298.15 K (vibrations below 60 cm^-1 counted as 60): 380.4 J/(mol K)
Rotational constants (GHz): 4.758, 0.874, 0.825

14
C#CC/C=C\C(F)F C6H6F2
C 0.412 -1.074 -0.293
H -1.624 -0.560 -0.919
H 0.801 0.877 1.633
C -0.862 -0.279 -0.202
H 1.148 -0.753 0.441
H 0.188 -2.120 -0.073
F -0.189 2.595 1.612
C -1.141 0.704 0.653
F -0.697 0.935 2.934
C 1.447 -0.913 -2.747
H 1.855 -0.845 -3.724
C -0.222 1.237 1.692
C 0.993 -0.993 -1.634
H -2.108 1.187 0.626